# Calculated geometry (gas phase, Å, at the energy minimum)

15
C6H4F3NS
H -1.587 0.808 2.852
S -0.313 1.200 2.944
F -0.626 -2.291 -2.066
C -0.697 0.011 0.469
C -0.194 -0.385 -0.759
N 1.062 -0.212 -1.163
H -1.731 -0.166 0.720
F -2.330 -1.221 -1.302
C -1.083 -1.076 -1.768
C 1.494 0.834 0.955
C 1.881 0.392 -0.304
F -1.160 -0.383 -2.903
C 0.175 0.642 1.356
H 2.901 0.531 -0.636
H 2.209 1.316 1.606
SMILES: FC(F)(F)c1cc(S)ccn1

15
C7H5N3
H -3.073 -1.417 0.965
C 1.175 -0.091 -1.605
C 1.950 1.258 0.070
N -1.948 -1.606 -0.744
H 0.817 1.468 1.867
N 2.108 0.719 -1.175
H 2.744 1.920 0.387
C 0.022 -0.427 -0.845
C -0.131 0.137 0.434
H -1.505 0.154 2.119
C -2.155 -1.088 0.500
C 0.885 1.009 0.891
N -0.878 -1.280 -1.406
H 1.285 -0.528 -2.590
C -1.295 -0.228 1.130
SMILES: c1cc2ccnnc2cn1

24
C8H14O2
H -0.711 -0.171 2.582
H 0.638 -1.686 -1.544
H 1.805 2.331 2.192
H -0.041 2.004 -1.702
C 0.244 -0.727 -1.197
H -0.471 -2.424 1.612
C 0.278 -0.543 2.293
H 1.106 -0.151 -0.842
H 1.688 1.236 3.587
O -1.783 -0.766 0.093
C -0.471 -0.007 -2.300
O 1.055 0.506 1.754
H 0.766 -0.956 3.182
H 0.222 1.996 2.928
H -1.350 1.861 -2.884
H 1.112 -1.979 0.937
H -1.618 1.413 -1.192
H -1.213 -0.080 -4.271
C 1.195 1.570 2.669
C 0.129 -1.604 1.221
C -0.599 -1.009 0.028
H -0.385 -1.616 -3.661
C -0.897 1.400 -2.009
C -0.700 -0.598 -3.474
SMILES: C=C(C)CC(=O)CCOC

19
C7H8N2O2
H -1.877 2.523 -1.988
O -2.792 1.594 0.132
H -1.220 -0.118 0.984
O 0.166 2.062 -3.292
C 0.557 -1.642 2.664
C 0.238 -0.131 -0.486
C -0.122 1.484 -2.265
H 1.754 -0.081 1.944
C 1.136 -0.936 1.694
H -0.063 -2.500 2.439
N -1.303 1.798 -1.585
C 0.963 -1.233 0.233
H 0.394 -2.158 0.116
H 1.929 -1.373 -0.251
H 1.590 0.151 -2.095
N -0.949 0.258 0.090
H 0.699 -1.389 3.704
C -1.768 1.249 -0.412
C 0.667 0.444 -1.626
SMILES: C=CCc1cc(=O)[nH]c(=O)[nH]1

27
C8H14O4S
S -1.452 -1.025 -1.198
O -1.922 0.283 -1.570
H 1.507 -1.087 3.656
H -0.924 -1.577 -3.431
H -1.091 -3.028 -2.382
H 0.112 1.829 -1.410
C -1.491 -2.050 -2.634
C 0.274 -0.893 -0.816
H 1.546 1.558 1.283
H 0.687 -1.897 -0.725
H 0.746 -0.388 -1.659
O -2.097 -1.726 -0.126
C 1.278 1.151 0.308
H -0.210 -1.033 3.205
H 2.206 0.889 -0.203
C 0.524 2.214 -0.474
H 0.732 0.441 3.124
O 1.843 -1.904 1.262
C 0.440 -0.124 0.498
O -0.809 2.610 1.480
H -0.533 0.176 0.893
C 1.103 -0.992 1.559
H -2.539 -2.129 -2.912
H -1.283 3.483 -0.265
C -0.617 2.813 0.304
C 0.783 -0.638 2.984
H 1.185 3.041 -0.750
SMILES: CC(=O)[C@@H](CCC=O)CS(C)(=O)=O

22
C10H9BO2
O -0.055 -1.520 2.763
C 0.600 1.719 1.064
C 0.368 2.519 -0.074
C 0.372 0.355 1.071
H -0.271 2.538 -2.110
H -1.392 -1.849 -3.460
H 0.238 -1.859 3.612
C -1.038 -1.400 -2.543
C -0.089 1.941 -1.226
O 1.615 0.008 3.292
C -0.336 0.547 -1.284
H -1.010 -3.266 -1.456
B 0.659 -0.415 2.409
H -0.220 -2.272 0.636
C -0.371 -1.649 -0.231
C -0.819 -2.203 -1.404
H 0.551 3.584 -0.029
C -0.114 -0.256 -0.131
H -0.963 0.577 -3.346
C -0.801 -0.052 -2.481
H 2.133 0.742 2.961
H 0.943 2.211 1.967
SMILES: 1-dihydroxyborylnaphthalene, OB(O)c1cccc2ccccc12